Bond strengths (computed, gas phase, 298.15 K, machine-learned potential, ±3 kJ/mol):

**COC(=O)c1nc2ccc(C(N)=O)cc2[nH]1**

bond,radicals formed,bond dissociation enthalpy (kJ/mol)
C-O,[CH3] (methyl radical) + NC(=O)c1ccc2nc(C([O])=O)[nH]c2c1,379.4
C-O,C[O] (methoxy radical) + NC(=O)c1ccc2nc([C]=O)[nH]c2c1,427.9
C-C,CO[C]=O + NC(=O)c1ccc2n[c][nH]c2c1,460.0
C-C,COC(=O)c1nc2cc[c]cc2[nH]1 + N[C]=O,424.1
C-N,COC(=O)c1nc2ccc([C]=O)cc2[nH]1 + [NH2] (amino radical),409.9
C-H,[CH2]OC(=O)c1nc2ccc(C(N)=O)cc2[nH]1 + [H] (hydrogen atom),416.6
C-H,COC(=O)c1nc2[c]cc(C(N)=O)cc2[nH]1 + [H] (hydrogen atom),481.0
C-H,COC(=O)c1nc2c[c]c(C(N)=O)cc2[nH]1 + [H] (hydrogen atom),465.0
N-H,COC(=O)c1nc2ccc(C([NH])=O)cc2[nH]1 + [H] (hydrogen atom),461.7
C-H,COC(=O)c1nc2ccc(C(N)=O)[c]c2[nH]1 + [H] (hydrogen atom),471.6
N-H,COC(=O)C1=Nc2ccc(C(N)=O)cc2[N]1 + [H] (hydrogen atom),442.9

**COC(=O)c1nc2ccc(C)cc2[nH]1**

bond,radicals formed,bond dissociation enthalpy (kJ/mol)
C-O,[CH3] (methyl radical) + Cc1ccc2nc(C([O])=O)[nH]c2c1,376.8
C-O,C[O] (methoxy radical) + Cc1ccc2nc([C]=O)[nH]c2c1,425.5
C-C,CO[C]=O + Cc1ccc2n[c][nH]c2c1,462.0
C-C,COC(=O)c1nc2cc[c]cc2[nH]1 + [CH3] (methyl radical),433.5
C-H,[CH2]OC(=O)c1nc2ccc(C)cc2[nH]1 + [H] (hydrogen atom),415.8
C-H,COC(=O)c1nc2[c]cc(C)cc2[nH]1 + [H] (hydrogen atom),479.4
C-H,COC(=O)c1nc2c[c]c(C)cc2[nH]1 + [H] (hydrogen atom),472.6
C-H,[CH2]c1ccc2nc(C(=O)OC)[nH]c2c1 + [H] (hydrogen atom),372.0
C-H,COC(=O)c1nc2ccc(C)[c]c2[nH]1 + [H] (hydrogen atom),476.1
N-H,COC(=O)C1=Nc2ccc(C)cc2[N]1 + [H] (hydrogen atom),432.6

**COC(=O)c1nc2ccc(C3CC3)cc2[nH]1**

bond,radicals formed,bond dissociation enthalpy (kJ/mol)
C-O,[CH3] (methyl radical) + [O]C(=O)c1nc2ccc(C3CC3)cc2[nH]1,376.7
C-O,C[O] (methoxy radical) + O=[C]c1nc2ccc(C3CC3)cc2[nH]1,425.4
C-C,CO[C]=O + [c]1nc2ccc(C3CC3)cc2[nH]1,462.2
C-C,COC(=O)c1nc2cc[c]cc2[nH]1 + [CH]1CC1,472.5
C-H,[CH2]OC(=O)c1nc2ccc(C3CC3)cc2[nH]1 + [H] (hydrogen atom),415.8
C-H,COC(=O)c1nc2[c]cc(C3CC3)cc2[nH]1 + [H] (hydrogen atom),479.3
C-H,COC(=O)c1nc2c[c]c(C3CC3)cc2[nH]1 + [H] (hydrogen atom),470.4
C-H,COC(=O)c1nc2ccc([C]3CC3)cc2[nH]1 + [H] (hydrogen atom),404.7
C-H,COC(=O)c1nc2ccc(C3[CH]C3)cc2[nH]1 + [H] (hydrogen atom),452.4
C-H,COC(=O)c1nc2ccc(C3CC3)[c]c2[nH]1 + [H] (hydrogen atom),475.3
N-H,COC(=O)C1=Nc2ccc(C3CC3)cc2[N]1 + [H] (hydrogen atom),426.3

**COC(=O)c1nc2ccc(CN)cc2[nH]1**

bond,radicals formed,bond dissociation enthalpy (kJ/mol)
C-O,[CH3] (methyl radical) + NCc1ccc2nc(C([O])=O)[nH]c2c1,375.1
C-O,C[O] (methoxy radical) + NCc1ccc2nc([C]=O)[nH]c2c1,424.0
C-C,CO[C]=O + NCc1ccc2n[c][nH]c2c1,459.8
C-C,COC(=O)c1nc2cc[c]cc2[nH]1 + [CH2]N,399.8
C-N,[CH2]c1ccc2nc(C(=O)OC)[nH]c2c1 + [NH2] (amino radical),303.0
C-H,[CH2]OC(=O)c1nc2ccc(CN)cc2[nH]1 + [H] (hydrogen atom),414.3
C-H,COC(=O)c1nc2[c]cc(CN)cc2[nH]1 + [H] (hydrogen atom),479.2
C-H,COC(=O)c1nc2c[c]c(CN)cc2[nH]1 + [H] (hydrogen atom),471.1
C-H,COC(=O)c1nc2ccc([CH]N)cc2[nH]1 + [H] (hydrogen atom),334.8
N-H,COC(=O)c1nc2ccc(C[NH])cc2[nH]1 + [H] (hydrogen atom),420.1
C-H,COC(=O)c1nc2ccc(CN)[c]c2[nH]1 + [H] (hydrogen atom),475.7
N-H,COC(=O)C1=Nc2ccc(CN)cc2[N]1 + [H] (hydrogen atom),433.0